Relaxed molecules, calculated positions (bohr). Atoms in the order of the SMILES, hydrogens last

C/N=C(/Cc1ccncc1)SC

Bonds of each atom but hydrogen, with their lengths:
C1: N2 2.744, H13 2.065, H14 2.053, H15 2.066
N2: C1 2.744, C3 2.404
C3: N2 2.404, C4 2.846, S11 3.351
C4: C3 2.846, C5 2.851, H16 2.061, H17 2.059
C5: C4 2.851, C6 2.629, C10 2.629
C6: C5 2.629, C7 2.628, H18 2.043
C7: C6 2.628, N8 2.524, H19 2.045
N8: C7 2.524, C9 2.522
C9: N8 2.522, C10 2.625, H20 2.047
C10: C5 2.629, C9 2.625, H21 2.047
S11: C3 3.351, C12 3.409
C12: S11 3.409, H22 2.051, H23 2.054, H24 2.054

Double bond: N2=C3
Aromatic bonds: C5:C6, C5:C10, C6:C7, C7:N8, N8:C9, C9:C10

N2=C3 Z: C1 and S11 on the same side

C1: at (6.057, 0.838, 3.133)
N2: at (4.657, -0.528, 1.209)
C3: at (2.308, -0.897, 1.561)
C4: at (0.821, -2.278, -0.434)
C5: at (-0.844, -0.574, -2.000)
C6: at (-0.080, 1.845, -2.692)
C7: at (-1.667, 3.302, -4.197)
N8: at (-3.916, 2.528, -5.041)
C9: at (-4.634, 0.206, -4.366)
C10: at (-3.187, -1.391, -2.868)
S11: at (0.760, 0.254, 4.301)
C12: at (-2.443, -0.873, 4.000)
H13: at (5.929, -0.111, 4.963)
H14: at (8.030, 0.948, 2.578)
H15: at (5.325, 2.756, 3.368)
H16: at (2.224, -3.165, -1.655)
H17: at (-0.322, -3.773, 0.401)
H18: at (1.723, 2.583, -2.076)
H19: at (-1.103, 5.188, -4.752)
H20: at (-6.461, -0.408, -5.055)
H21: at (-3.888, -3.251, -2.381)
H22: at (-3.352, -0.118, 2.323)
H23: at (-2.523, -2.925, 4.009)
H24: at (-3.412, -0.165, 5.667)

CC(C)(C)[C@H](Br)CCc1ccco1

Bonds of each atom but hydrogen, with their lengths:
C1: C2 2.888, H14 2.056, H15 2.061, H16 2.064
C2: C1 2.888, C3 2.884, C4 2.900, C5 2.904
C3: C2 2.884, H17 2.060, H18 2.059, H19 2.061
C4: C2 2.900, H20 2.061, H21 2.056, H22 2.061
C5: C2 2.904, Br6 3.738, C7 2.871, H23 2.061
Br6: C5 3.738
C7: C5 2.871, C8 2.893, H24 2.058, H25 2.061
C8: C7 2.893, C9 2.806, H26 2.058, H27 2.062
C9: C8 2.806, C10 2.564, O13 2.581
C10: C9 2.564, C11 2.711, H28 2.032
C11: C10 2.711, C12 2.557, H29 2.033
C12: C11 2.557, O13 2.574, H30 2.029
O13: C9 2.581, C12 2.574

Aromatic bonds: C9:C10, C9:O13, C10:C11, C11:C12, C12:O13

C5 [C@H]: H23, Br6, C7 anticlockwise seen from C2

C1: at (-2.971, -3.028, 3.503)
C2: at (-0.407, -1.798, 2.999)
C3: at (1.662, -3.263, 4.373)
C4: at (-0.519, 0.913, 4.023)
C5: at (0.088, -1.632, 0.142)
Br6: at (-0.203, -4.979, -1.496)
C7: at (2.618, -0.517, -0.633)
C8: at (2.757, 0.177, -3.438)
C9: at (0.825, 2.081, -4.157)
C10: at (-1.206, 2.039, -5.722)
C11: at (-2.389, 4.469, -5.515)
C12: at (-0.989, 5.793, -3.834)
O13: at (0.979, 4.372, -2.978)
H14: at (-2.985, -5.005, 2.940)
H15: at (-3.404, -2.924, 5.515)
H16: at (-4.470, -2.052, 2.474)
H17: at (3.490, -2.328, 4.205)
H18: at (1.833, -5.175, 3.629)
H19: at (1.206, -3.392, 6.379)
H20: at (-1.090, 0.868, 6.003)
H21: at (1.301, 1.865, 3.923)
H22: at (-1.898, 2.042, 2.987)
H23: at (-1.451, -0.574, -0.730)
H24: at (4.132, -1.833, -0.172)
H25: at (2.929, 1.199, 0.465)
H26: at (2.474, -1.496, -4.603)
H27: at (4.639, 0.911, -3.851)
H28: at (-1.786, 0.466, -6.871)
H29: at (-4.050, 5.129, -6.484)
H30: at (-1.119, 7.673, -3.081)